**Computed geometry (gas phase, Å, at the energy minimum)**

**C[C@@]12CCC[C@@](F)(OC(F)(F)F)O[C@](O)(Cl)[C@@]1(F)CCNC2, C12H17ClF5NO3**

39
C[C@@]12CCC[C@@](F)(OC(F)(F)F)O[C@](O)(Cl)[C@@]1(F)CCNC2 C12H17ClF5NO3
C -1.43 -1.10 -0.85
C -1.02 0.36 -0.68
C -1.54 0.93 0.66
C -1.12 0.36 2.01
C 0.29 0.75 2.45
C 1.26 -0.37 2.23
F 2.52 0.04 2.48
O 0.94 -1.37 3.16
C 1.42 -2.63 3.02
F 2.68 -2.66 2.59
F 1.37 -3.20 4.21
F 0.69 -3.36 2.18
O 1.16 -0.98 0.99
C 1.48 -0.47 -0.28
O 1.48 -1.58 -1.08
Cl 3.15 0.24 -0.26
C 0.51 0.58 -0.93
F 0.82 1.83 -0.39
C 0.87 0.63 -2.42
C -0.04 1.53 -3.23
N -1.39 1.02 -3.08
C -1.80 1.23 -1.70
H -0.97 -1.75 -0.12
H -2.52 -1.16 -0.73
H -1.18 -1.46 -1.85
H -2.62 0.83 0.59
H -1.33 2.00 0.68
H -1.23 -0.73 2.03
H -1.83 0.75 2.74
H 0.65 1.62 1.90
H 0.33 0.98 3.51
H 1.96 -2.27 -0.61
H 0.81 -0.37 -2.83
H 1.91 0.96 -2.49
H 0.25 1.47 -4.28
H 0.05 2.57 -2.90
H -2.03 1.50 -3.69
H -1.68 2.28 -1.41
H -2.85 0.97 -1.60

Rotational constants (GHz): 0.494, 0.198, 0.180

**C=C/C(=N\O)C1(C[C@@H]2C[C@@]2(Cl)NCn2ccnn2)CCCCC1, C16H24ClN5O**

47
C=C/C(=N\O)C1(C[C@@H]2C[C@@]2(Cl)NCn2ccnn2)CCCCC1 C16H24ClN5O
C -2.29 -1.07 2.18
C -1.64 -1.75 1.23
C -0.37 -1.36 0.58
N -0.19 -1.59 -0.67
O -1.29 -2.18 -1.29
C 0.79 -0.68 1.30
C 0.54 0.85 1.30
C 0.33 1.45 -0.07
C 0.30 2.95 -0.24
C -0.92 2.14 -0.51
Cl -2.26 2.32 0.68
N -1.33 2.01 -1.85
C -2.20 0.88 -2.12
N -2.02 0.40 -3.49
C -2.43 0.98 -4.63
C -1.94 0.16 -5.62
N -1.27 -0.86 -5.04
N -1.31 -0.71 -3.75
C 0.91 -1.20 2.74
C 2.15 -0.70 3.47
C 3.42 -1.04 2.71
C 3.35 -0.50 1.29
C 2.11 -1.01 0.57
H -1.92 -0.14 2.59
H -3.23 -1.44 2.57
H -2.09 -2.65 0.84
H -1.10 -2.02 -2.23
H -0.31 1.08 1.94
H 1.40 1.33 1.76
H 0.79 0.91 -0.89
H 0.79 3.39 -1.09
H 0.30 3.54 0.67
H -1.73 2.87 -2.19
H -3.25 1.11 -1.99
H -1.93 0.05 -1.47
H -3.01 1.88 -4.65
H -2.04 0.24 -6.69
H 0.94 -2.29 2.71
H 0.02 -0.93 3.31
H 2.18 -1.14 4.47
H 2.09 0.38 3.62
H 3.54 -2.13 2.67
H 4.30 -0.64 3.23
H 4.23 -0.80 0.72
H 3.36 0.60 1.31
H 2.08 -0.64 -0.46
H 2.17 -2.10 0.48

Rotational constants (GHz): 0.372, 0.161, 0.146

**C=C/C(=N\O)C1(C[C@@H]2C[C@]2(Cl)NCn2ccnn2)CCCCC1, C16H24ClN5O**

47
C=C/C(=N\O)C1(C[C@@H]2C[C@]2(Cl)NCn2ccnn2)CCCCC1 C16H24ClN5O
C -0.99 -1.24 1.69
C -1.59 -1.39 0.50
C -1.46 -0.55 -0.70
N -1.65 -1.05 -1.87
O -1.89 -2.43 -1.83
C -1.09 0.94 -0.67
C 0.42 1.08 -0.38
C 1.33 0.44 -1.40
C 1.56 -1.06 -1.41
C 2.65 -0.13 -0.96
Cl 4.01 0.09 -2.12
N 3.00 -0.12 0.40
C 3.80 -1.24 0.83
N 3.56 -1.52 2.23
C 2.49 -2.12 2.80
C 2.73 -2.01 4.15
N 3.90 -1.35 4.33
N 4.40 -1.05 3.17
C -1.86 1.67 0.44
C -3.36 1.72 0.19
C -3.66 2.42 -1.13
C -2.92 1.75 -2.28
C -1.43 1.63 -2.00
H -0.29 -0.45 1.91
H -1.19 -1.95 2.48
H -2.24 -2.24 0.37
H -2.06 -2.62 -2.76
H 0.63 2.16 -0.34
H 0.66 0.69 0.60
H 1.36 0.90 -2.37
H 1.09 -1.64 -0.63
H 1.67 -1.54 -2.36
H 3.39 0.76 0.69
H 3.53 -2.11 0.24
H 4.88 -1.07 0.74
H 1.70 -2.55 2.22
H 2.14 -2.36 4.98
H -1.66 1.22 1.41
H -1.48 2.70 0.48
H -3.86 2.23 1.01
H -3.77 0.70 0.16
H -3.34 3.47 -1.06
H -4.73 2.43 -1.33
H -3.07 2.31 -3.21
H -3.34 0.75 -2.45
H -0.94 1.11 -2.83
H -1.00 2.63 -1.94

Rotational constants (GHz): 0.342, 0.146, 0.124

**CC(=O)OCCCN, C5H11NO2**

19
CC(=O)OCCCN C5H11NO2
C 0.81 2.09 -2.20
C 0.30 0.71 -1.87
O 0.53 -0.28 -2.51
O -0.46 0.74 -0.77
C -1.02 -0.53 -0.36
C -0.01 -1.32 0.45
C 0.36 -0.65 1.76
N -0.80 -0.58 2.64
H -0.04 2.76 -2.37
H 1.42 2.04 -3.09
H 1.38 2.48 -1.37
H -1.33 -1.07 -1.24
H -1.87 -0.27 0.26
H 0.88 -1.49 -0.16
H -0.44 -2.30 0.65
H 0.69 0.37 1.55
H 1.22 -1.17 2.20
H -0.61 0.00 3.44
H -1.01 -1.51 3.00

Rotational constants (GHz): 4.376, 1.027, 0.951

**C[C@@H]1O[C@H]1P(C)C, C5H11OP**

18
C[C@@H]1O[C@H]1P(C)C C5H11OP
C -0.49 2.85 -0.17
C 0.10 1.47 -0.13
O -0.34 0.57 -1.15
C -0.70 0.30 0.22
P -0.04 -1.20 1.05
C 1.66 -1.22 0.38
C -0.81 -2.44 -0.06
H -1.56 2.79 -0.36
H -0.33 3.35 0.78
H -0.03 3.44 -0.96
H 1.17 1.42 0.05
H -1.76 0.48 0.42
H 1.67 -0.97 -0.68
H 2.07 -2.22 0.52
H 2.30 -0.52 0.93
H -0.59 -2.21 -1.11
H -0.42 -3.43 0.18
H -1.89 -2.45 0.09

Rotational constants (GHz): 4.219, 1.319, 1.222